Bonds broken and formed, computed (gas phase, 298.15 K, bond dissociation enthalpies in kJ/mol, from a machine-learned potential, ±2 kJ/mol)

C#CCNC(=O)OCN(C)C + OO -> CN(C)COO + C#CCNC(=O)O
Broken: O-C in C#CCNC(=O)OCN(C)C 416.6, O-O in OO 209.5
Formed: O-O in CN(C)COO 186.6, C-O in C#CCNC(=O)O 456.3
ΔH = 626.1 - 642.9 = -16.8 kJ/mol

C#CCNC(=O)OCO + F -> C#CCNC(=O)OCF + O
Broken: C-O in C#CCNC(=O)OCO 424.4, F-H in F 570.3
Formed: C-F in C#CCNC(=O)OCF 484.5, O-H in O 496.4
ΔH = 994.7 - 980.9 = 13.8 kJ/mol

C#CCOC(=O)NCC(=O)O + N -> NC(=O)NCC(=O)O + C#CCO
Broken: C-O in C#CCOC(=O)NCC(=O)O 416.7, N-H in N 448.6
Formed: C-N in NC(=O)NCC(=O)O 408.5, O-H in C#CCO 444.8
ΔH = 865.3 - 853.3 = 12.0 kJ/mol

C#CCOC(=O)NCCN + O -> NCCNO + C#CCOC=O
Broken: N-C in C#CCOC(=O)NCCN 426.8, O-H in O 496.4
Formed: N-O in NCCNO 261.9, C-H in C#CCOC=O 416.2
ΔH = 923.2 - 678.1 = 245.1 kJ/mol

C#CCOC(=O)NCCc1ccccc1 + Br -> C#CCOC(=O)NCBr + Cc1ccccc1
Broken: C-C in C#CCOC(=O)NCCc1ccccc1 305.6, Br-H in Br 364.7
Formed: C-Br in C#CCOC(=O)NCBr 272.4, C-H in Cc1ccccc1 374.7
ΔH = 670.3 - 647.1 = 23.2 kJ/mol